# Proton affinities, computed (gas phase, 298.15 K, ±2 kJ/mol)

## CSc1nsnc1NO

ion formed        atom  proton affinity (kJ/mol)
CSc1ns[nH+]c1NO   N     883
CSc1[nH+]snc1NO   N     863
CSc1nsnc1[NH2+]O  N     828
C[SH+]c1nsnc1NO   S     808

## CSc1occ2c(S)ccc(C(N)=O)c12

ion formed                       atom  proton affinity (kJ/mol)
CSc1occ2c(S)ccc(C(N)=[OH+])c12   O     939
CSc1occ2c([SH2+])ccc(C(N)=O)c12  S     790